Enthalpies of isomers (calculated, gas phase, 298.15 K, machine-learned potential, ±0.2 kcal/mol)

**C9H17NO**

| isomer | relative enthalpy (kcal/mol) |
| --- | --- |
| C=C[C@H](O/C=C/CN)C(C)C | 0.0 |
| C=C[C@H](O/C=C\CN)C(C)C | 0.3 |

**C6H10N2O3**

| isomer | relative enthalpy (kcal/mol) |
| --- | --- |
| NC[C@H]1C[C@H](C(N)=O)OC1=O | 0.0 |
| NC[C@H]1C[C@@H](C(N)=O)OC1=O | 0.2 |

**C6H11ClO**

| isomer | relative enthalpy (kcal/mol) |
| --- | --- |
| CC(=O)CC(C)(C)Cl | 0.0 |
| CC[C@H]1C[C@H](Cl)CO1 | 12.5 |

**C17H31N2O3P**

| isomer | relative enthalpy (kcal/mol) |
| --- | --- |
| CP(C)[C@H]1[C@H](NC[C@H]2CCNC2)CCC[C@H]1OC(=O)[C@@H]1CCO1 | 0.0 |
| CP(C)[C@H]1[C@@H](NC[C@@H]2CCNC2)CCC[C@@H]1OC(=O)[C@@H]1CCO1 | 1.4 |
| CP(C)[C@H]1[C@H](NC[C@H]2CCNC2)CCC[C@@H]1OC(=O)[C@@H]1CCO1 | 1.8 |
| CP(C)[C@@H]1[C@H](NC[C@H]2CCNC2)CCC[C@@H]1OC(=O)[C@H]1CCO1 | 4.6 |

**C10H16O**

| isomer | relative enthalpy (kcal/mol) |
| --- | --- |
| C#C[C@H]1CC[C@H](O)[C@@H](CC)C1 | 0.0 |
| C#C[C@H]1CC[C@H](O)[C@H](CC)C1 | 0.1 |
| C#C[C@H]1CC[C@@H](O)[C@@H](CC)C1 | 0.3 |
| C#C[C@H]1CC[C@@H](O)[C@H](CC)C1 | 0.3 |

**C13H23NO**

| isomer | relative enthalpy (kcal/mol) |
| --- | --- |
| C1CC[C@H]2[C@H](C1)CCC[C@H]1CNCO[C@@H]12 | 0.0 |
| C1CC[C@H]2[C@H](C1)CCC[C@H]1CNCO[C@H]12 | 0.6 |
| C1CC[C@H]2[C@@H](C1)CCC[C@H]1CNCO[C@H]12 | 4.2 |
| C1CC[C@H]2[C@H](C1)CCC[C@@H]1CNCO[C@@H]12 | 6.8 |